**Bonds broken and formed, calculated (gas phase, 298.15 K, bond dissociation enthalpies in kJ/mol, ±2 kJ/mol)**

CCC1(CC)SC1Cl + Cl → CCCl + CCC1SC1Cl
Broken: C-C in CCC1(CC)SC1Cl 369.4, Cl-H in Cl 431.1
Formed: C-Cl in CCCl 354.2, C-H in CCC1SC1Cl 409.4
ΔH = 800.5 - 763.6 = 36.9 kJ/mol

CCC1(COC)CNC1 + S → COCS + CCC1CNC1
Broken: C-C in CCC1(COC)CNC1 368.7, S-H in S 380.5
Formed: C-S in COCS 302.8, C-H in CCC1CNC1 417.6
ΔH = 749.2 - 720.4 = 28.8 kJ/mol

CCC1(Cl)CCC1 + [H][H] → Cl + CCC1CCC1
Broken: Cl-C in CCC1(Cl)CCC1 365.1, H-H in [H][H] 435.4
Formed: Cl-H in Cl 431.1, C-H in CCC1CCC1 411.9
ΔH = 800.5 - 843.0 = -42.5 kJ/mol

CCC1(Cl)CCCCO1 + S → CS + CC1(Cl)CCCCO1
Broken: C-C in CCC1(Cl)CCCCO1 378.0, S-H in S 380.5
Formed: C-S in CS 311.1, C-H in CC1(Cl)CCCCO1 428.6
ΔH = 758.5 - 739.7 = 18.8 kJ/mol